Geometry and vibrations of CC(C)(C)[C@@H]1CNCS1, C7H15NS, computed (isolated molecules, Å, at the energy minimum)

Vibrational wavenumbers, cm⁻¹: 91, 94, 202, 232, 243, 272, 301, 306, 321, 356, 388, 425, 466, 517, 618, 693, 734, 801, 846, 875, 939, 949, 953, 961, 975, 1005, 1033, 1049, 1082, 1150, 1170, 1194, 1236, 1263, 1282, 1287, 1337, 1349, 1364, 1398, 1401, 1427, 1482, 1489, 1490, 1495, 1497, 1507, 1515, 1518, 1528, 3022, 3025, 3030, 3046, 3061, 3072, 3094, 3098, 3104, 3107, 3110, 3114, 3124, 3144, 3529
Zero-point energy: 567.0 kJ/mol
Entropy at 298.15 K (vibrations below 60 cm^-1 counted as 60): 402.2 J/(mol K)
Rotational constants (GHz): 2.200, 1.114, 0.937

24
CC(C)(C)[C@@H]1CNCS1
C -0.92 -2.07 -0.05
C -0.19 -0.82 -0.53
C -0.46 -0.64 -2.02
C 1.31 -0.99 -0.30
C -0.75 0.41 0.22
C -0.02 1.75 -0.05
N 0.96 2.02 0.99
C 0.30 1.77 2.24
S -0.72 0.24 2.04
H -0.74 -2.26 1.00
H -1.99 -1.97 -0.20
H -0.58 -2.94 -0.62
H 0.06 0.22 -2.44
H -0.12 -1.52 -2.57
H -1.53 -0.52 -2.21
H 1.66 -1.90 -0.80
H 1.54 -1.08 0.76
H 1.88 -0.16 -0.72
H -1.80 0.52 -0.08
H 0.47 1.76 -1.02
H -0.75 2.56 -0.04
H 1.73 1.38 0.89
H 1.01 1.62 3.05
H -0.36 2.60 2.49